## Proton affinities (computed, gas phase, 298.15 K, ±0.5 kcal/mol)

### CC(=O)NCOC(=O)COC(C)=O

ion formed: atom | proton affinity (kcal/mol)
- CC(=O)OCC(=O)OCNC(C)=[OH+]: O | 216.0
- CC(=O)NCOC(=[OH+])COC(C)=O: O | 205.0

### CC(=O)NCOC(=O)CP(C)(C)=O

- CC(=O)NCOC(=O)CP(C)(C)=[OH+]: O | 231.2
- CC(=[OH+])NCOC(=O)CP(C)(C)=O: O | 228.5

### CC(=O)OCC(=O)OCBr

- CC(=[OH+])OCC(=O)OCBr: O | 198.7
- CC(=O)OCC(=[OH+])OCBr: O | 198.3
- CC(=O)[OH+]CC(=O)OCBr: O | 181.6

### CC(=O)OCC(=O)OCC(=O)O

- CC(=O)OCC(=O)OCC(O)=[OH+]: O | 203.9
- CC(=[OH+])OCC(=O)OCC(=O)O: O | 202.7
- CC(=O)OCC(=[OH+])OCC(=O)O: O | 202.5
- CC(=O)OCC(=O)OCC(=O)[OH2+]: O | 188.2

### CC(=O)OCC(=O)OCC(C)(C)C

- CC(=O)OCC(=[OH+])OCC(C)(C)C: O | 207.0

### CC(=O)OCC(=O)OCC=O

- CC(=[OH+])OCC(=O)OCC=O: O | 203.2
- CC(=O)OCC(=[OH+])OCC=O: O | 203.2
- CC(=O)OCC(=O)OCC=[OH+]: O | 201.0
- CC(=O)[OH+]CC(=O)OCC=O: O | 187.1

### CC(=O)OCC(=O)OCCCO

- CC(=O)OCC(=[OH+])OCCCO: O | 209.1
- CC(=[OH+])OCC(=O)OCCCO: O | 208.0
- CC(=O)OCC(=O)[OH+]CCCO: O | 194.1

### CC(=O)OCC(=O)OCCO

- CC(=O)OCC(=[OH+])OCCO: O | 207.1
- CC(=O)OCC(=O)OCC[OH2+]: O | 204.8
- CC(=[OH+])OCC(=O)OCCO: O | 202.1